Enthalpies of isomers of C16H18N4O2S (computed, isolated molecules, 298.15 K, ±0.014 eV):

| isomer | enthalpy above the lowest of these (eV) |
| --- | --- |
| CC(=O)[C@@H]1CSC[C@H]1C#CNC(=O)N[C@H]1CCc2nccnc21 | 0.033 |
| CC(=O)[C@@H]1CSC[C@@H]1C#CNC(=O)N[C@@H]1CCc2nccnc21 | 0.000 |
| CC(=O)[C@@H]1CSC[C@@H]1C#CNC(=O)N[C@H]1CCc2nccnc21 | 0.003 |
| CC(=O)[C@@H]1CSC[C@H]1C#CNC(=O)N[C@@H]1CCc2nccnc21 | 0.026 |